Relaxed molecules: calculated positions (Å); atoms in the order of the SMILES, hydrogens last

Br1: at (1.98, -1.09, 1.27)
N2: at (0.66, -1.34, -0.20)
C3: at (0.65, -0.08, -0.97)
C4: at (-0.19, 0.90, -0.14)
C5: at (-1.02, -0.05, 0.73)
O6: at (-0.60, -1.39, 0.35)
H7: at (1.66, 0.24, -1.17)
H8: at (0.14, -0.33, -1.90)
H9: at (0.45, 1.53, 0.48)
H10: at (-0.81, 1.53, -0.77)
H11: at (-0.83, 0.08, 1.79)
H12: at (-2.09, -0.01, 0.53)

Bonds of each atom but hydrogen, with their lengths:
Br1: N2 1.99
N2: Br1 1.99, C3 1.48, O6 1.38
C3: N2 1.48, C4 1.53, H7 1.08, H8 1.09
C4: C3 1.53, C5 1.53, H9 1.09, H10 1.09
C5: C4 1.53, O6 1.45, H11 1.08, H12 1.09
O6: N2 1.38, C5 1.45

SMILES: BrN1CCCO1

---

O1: at (1.28, -0.25, 2.03)
C2: at (1.05, -1.13, 1.24)
O3: at (1.69, -2.32, 1.27)
C4: at (0.06, -1.06, 0.11)
C5: at (-0.71, 0.24, 0.10)
C6: at (-1.58, 0.47, -1.14)
C7: at (-0.85, 1.54, -1.47)
F8: at (-0.92, 2.41, -2.47)
C9: at (0.12, 1.50, -0.33)
H10: at (2.31, -2.27, 2.01)
H11: at (0.60, -1.20, -0.82)
H12: at (-0.61, -1.92, 0.20)
H13: at (-1.23, 0.39, 1.04)
H14: at (-2.43, -0.03, -1.55)
H15: at (1.15, 1.29, -0.59)
H16: at (0.08, 2.33, 0.37)

Bonds of each atom but hydrogen, with their lengths:
O1: C2 1.20
C2: O1 1.20, O3 1.35, C4 1.50
O3: C2 1.35, H10 0.97
C4: C2 1.50, C5 1.51, H11 1.08, H12 1.09
C5: C4 1.51, C6 1.53, C9 1.57, H13 1.08
C6: C5 1.53, C7 1.34, H14 1.07
C7: C6 1.34, F8 1.33, C9 1.50
F8: C7 1.33
C9: C5 1.57, C7 1.50, H15 1.08, H16 1.09

Double bonds: O1=C2, C6=C7

SMILES: O=C(O)C[C@@H]1C=C(F)C1

---

C1: at (-1.26, 0.56, -3.09)
C2: at (-1.61, 0.64, -1.59)
C3: at (-0.13, 0.94, -1.30)
C4: at (0.52, 0.33, -0.10)
O5: at (0.18, -1.04, 0.18)
C6: at (-0.22, -0.03, 1.11)
C7: at (0.41, -0.10, 2.46)
C8: at (1.73, -0.78, 2.62)
C9: at (0.48, -1.43, 3.15)
C10: at (0.21, 0.33, -2.68)
H11: at (-1.74, -0.21, -3.68)
H12: at (-1.39, 1.52, -3.58)
H13: at (-2.35, 1.37, -1.27)
H14: at (-1.88, -0.34, -1.20)
H15: at (0.06, 2.02, -1.30)
H16: at (1.58, 0.54, 0.03)
H17: at (-1.29, 0.15, 1.11)
H18: at (0.22, 0.77, 3.08)
H19: at (2.43, -0.36, 3.33)
H20: at (2.17, -1.22, 1.74)
H21: at (0.11, -2.28, 2.61)
H22: at (0.33, -1.45, 4.22)
H23: at (0.43, -0.73, -2.57)
H24: at (0.99, 0.81, -3.27)

Bonds of each atom but hydrogen, with their lengths:
C1: C2 1.54, C10 1.54, H11 1.08, H12 1.09
C2: C1 1.54, C3 1.54, H13 1.09, H14 1.09
C3: C2 1.54, C4 1.49, C10 1.55, H15 1.10
C4: C3 1.49, O5 1.44, C6 1.46, H16 1.09
O5: C4 1.44, C6 1.43
C6: C4 1.46, O5 1.43, C7 1.49, H17 1.09
C7: C6 1.49, C8 1.49, C9 1.50, H18 1.09
C8: C7 1.49, C9 1.51, H19 1.08, H20 1.08
C9: C7 1.50, C8 1.51, H21 1.07, H22 1.08
C10: C1 1.54, C3 1.55, H23 1.09, H24 1.09

SMILES: C1CC([C@@H]2O[C@H]2C2CC2)C1